Electron affinities of radicals (calculated, isolated molecules, 298.15 K, ±0.6 kcal/mol):

radical: anion; electron affinity (kcal/mol)
[CH2]C(=O)CCC(CCO)C(C)(C)C: [CH2-]C(=O)CCC(CCO)C(C)(C)C; 51.2
CC(=O)[CH]CC(CCO)C(C)(C)C: CC(=O)[CH-]CC(CCO)C(C)(C)C; 55.4
CC(=O)CCC(CC[O])C(C)(C)C: CC(=O)CCC(CC[O-])C(C)(C)C; 54.5
COC(C[CH]C(C)=O)=NCCC(=O)O: COC(C[CH-]C(C)=O)=NCCC(=O)O; 57.6
COC(CCC(C)=O)=NC[CH]C(=O)O: COC(CCC(C)=O)=NC[CH-]C(=O)O; 54.1
COC(CCC(C)=O)=NCCC([O])=O: COC(CCC(C)=O)=NCCC(=O)[O-]; 89.2
[O]P(=O)(O)OC(=O)C[N+](=O)[O-]: O=C(C[N+](=O)[O-])OP(=O)([O-])O; 123.8
[NH]c1ccc(CO[N+](=O)[O-])cc1: [NH-]c1ccc(CO[N+](=O)[O-])cc1; 51.1
COC(=O)[C]1CC(C2CC2)OC1=O: COC(=O)[C-]1CC(C2CC2)OC1=O; 63.1
[NH]Cc1nc(O)cs1: [NH-]Cc1nc(O)cs1; 33.6
NCc1nc([O])cs1: NCc1nc([O-])cs1; 51.4
[C]#CC1CCCC1C#N: [C-]#CC1CCCC1C#N; 78.2
C#CC1CCC[C]1C#N: C#CC1CCC[C-]1C#N; 32.3